Effects of one substituent (computed, gas phase, 298.15 K, ±0.02 eV)

Bond dissociation enthalpy:

substituent: molecule | product | bond dissociation enthalpy (eV)
- amino: Nc1ccc(Cc2ccccc2)[nH]1 | Nc1c[c]c(Cc2ccccc2)[nH]1 + [H] | 5.154
- cyclopropyl: c1ccc(Cc2ccc(C3CC3)[nH]2)cc1 | [c]1cc(C2CC2)[nH]c1Cc1ccccc1 + [H] | 5.164
- tert-butyl: CC(C)(C)c1ccc(Cc2ccccc2)[nH]1 | CC(C)(C)c1c[c]c(Cc2ccccc2)[nH]1 + [H] | 5.165
- ethyl: CCc1ccc(Cc2ccccc2)[nH]1 | CCc1c[c]c(Cc2ccccc2)[nH]1 + [H] | 5.168
- silyl: [SiH3]c1ccc(Cc2ccccc2)[nH]1 | [SiH3]c1c[c]c(Cc2ccccc2)[nH]1 + [H] | 5.168
- H: c1ccc(Cc2ccc[nH]2)cc1 | [c]1cc[nH]c1Cc1ccccc1 + [H] | 5.172
- bromo: Brc1ccc(Cc2ccccc2)[nH]1 | Brc1c[c]c(Cc2ccccc2)[nH]1 + [H] | 5.172
- vinyl: C=Cc1ccc(Cc2ccccc2)[nH]1 | C=Cc1c[c]c(Cc2ccccc2)[nH]1 + [H] | 5.179
- methoxycarbonyl: COC(=O)c1ccc(Cc2ccccc2)[nH]1 | COC(=O)c1c[c]c(Cc2ccccc2)[nH]1 + [H] | 5.180
- carboxy: O=C(O)c1ccc(Cc2ccccc2)[nH]1 | O=C(O)c1c[c]c(Cc2ccccc2)[nH]1 + [H] | 5.185
- nitro: O=[N+]([O-])c1ccc(Cc2ccccc2)[nH]1 | O=[N+]([O-])c1c[c]c(Cc2ccccc2)[nH]1 + [H] | 5.199
- cyano: N#Cc1ccc(Cc2ccccc2)[nH]1 | N#Cc1c[c]c(Cc2ccccc2)[nH]1 + [H] | 5.203

substituent: molecule | product | bond dissociation enthalpy (eV)
- H: COCCCBr | COC[CH]CBr + [H] | 4.229
- isopropyl: COCCC(Br)C(C)C | COC[CH]C(Br)C(C)C + [H] | 4.234
- 4-nitrophenyl: COCCC(Br)c1ccc([N+](=O)[O-])cc1 | COC[CH]C(Br)c1ccc([N+](=O)[O-])cc1 + [H] | 4.239
- mercapto: COCCC(S)Br | COC[CH]C(S)Br + [H] | 4.256
- phenoxy: COCCC(Br)Oc1ccccc1 | COC[CH]C(Br)Oc1ccccc1 + [H] | 4.268
- chloro: COCCC(Cl)Br | COC[CH]C(Cl)Br + [H] | 4.315
- dimethylamino: COCCC(Br)N(C)C | COC[CH]C(Br)N(C)C + [H] | 4.420

Hydrogenation of the C=O bond with [H][H]:

substituent: molecule | product | reaction enthalpy (eV)
- carboxy: C=CCC(=O)C(O)C(=O)O | C=CCC(O)C(O)C(=O)O | -0.744
- phenoxy: C=CCC(=O)C(O)Oc1ccccc1 | C=CCC(O)C(O)Oc1ccccc1 | -0.743
- propargyl: C#CCC(O)C(=O)CC=C | C#CCC(O)C(O)CC=C | -0.726
- H: C=CCC(=O)CO | C=CCC(O)CO | -0.674
- 4-chlorophenyl: C=CCC(=O)C(O)c1ccc(Cl)cc1 | C=CCC(O)C(O)c1ccc(Cl)cc1 | -0.667
- dimethylamino: C=CCC(=O)C(O)N(C)C | C=CCC(O)C(O)N(C)C | -0.664
- 4-methoxyphenyl: C=CCC(=O)C(O)c1ccc(OC)cc1 | C=CCC(O)C(O)c1ccc(OC)cc1 | -0.648